A relaxed molecule: calculated positions (Å); atoms in the order of the SMILES, hydrogens last

atom x y z
C1 2.75 -1.44 -0.56
C2 1.31 -1.46 -0.17
O3 0.52 -2.33 -0.41
O4 0.99 -0.31 0.49
C5 -0.38 -0.11 0.79
C6 -0.73 1.35 0.51
C7 -0.72 1.65 -0.95
C8 -1.80 1.82 -1.77
C9 -1.45 2.08 -3.12
C10 -0.09 2.11 -3.31
S11 0.75 1.82 -1.84
S12 -0.69 -0.45 2.54
C13 -0.20 -2.13 2.73
O14 -2.11 -0.36 2.71
O15 0.19 0.37 3.32
H16 3.36 -1.23 0.32
H17 2.91 -0.65 -1.28
H18 3.02 -2.40 -0.99
H19 -1.01 -0.79 0.22
H20 -0.02 1.98 1.06
H21 -1.73 1.55 0.91
H22 -2.82 1.76 -1.41
H23 -2.16 2.24 -3.91
H24 0.45 2.28 -4.22
H25 -0.47 -2.39 3.75
H26 0.87 -2.22 2.59
H27 -0.75 -2.75 2.02

Bonds of each atom but hydrogen, with their lengths:
C1: C2 1.49, H16 1.09, H17 1.08, H18 1.09
C2: C1 1.49, O3 1.20, O4 1.36
O3: C2 1.20
O4: C2 1.36, C5 1.42
C5: O4 1.42, C6 1.53, S12 1.81, H19 1.09
C6: C5 1.53, C7 1.49, H20 1.10, H21 1.10
C7: C6 1.49, C8 1.37, S11 1.73
C8: C7 1.37, C9 1.42, H22 1.08
C9: C8 1.42, C10 1.37, H23 1.07
C10: C9 1.37, S11 1.72, H24 1.07
S11: C7 1.73, C10 1.72
S12: C5 1.81, C13 1.76, O14 1.43, O15 1.43
C13: S12 1.76, H25 1.09, H26 1.08, H27 1.09
O14: S12 1.43
O15: S12 1.43

Double bonds: C2=O3, S12=O14, S12=O15
Aromatic bonds: C7:C8, C7:S11, C8:C9, C9:C10, C10:S11

SMILES: CC(=O)O[C@H](Cc1cccs1)S(C)(=O)=O